Bond strengths, computed (isolated molecules, 298.15 K, ±2 kJ/mol)

**COc1coc(F)c1N**

| bond | radicals formed | bond dissociation enthalpy (kJ/mol) |
| --- | --- | --- |
| C-F | COc1co[c]c1N + fluorine atom, [F] | 544.8 |
| C-H | COc1[c]oc(F)c1N + hydrogen atom, [H] | 496.7 |
| C-N | COc1[c]c(F)oc1 + amino radical, [NH2] | 454.4 |
| C-O | methoxy radical, C[O] + Nc1[c]coc1F | 442.7 |
| C-H | [CH2]Oc1coc(F)c1N + hydrogen atom, [H] | 412.7 |
| N-H | COc1coc(F)c1[NH] + hydrogen atom, [H] | 359.4 |
| C-O | methyl radical, [CH3] + Nc1c([O])coc1F | 236.5 |

**Cc1ncn(P(C)C)n1**

| bond | radicals formed | bond dissociation enthalpy (kJ/mol) |
| --- | --- | --- |
| C-H | Cc1n[c]n(P(C)C)n1 + hydrogen atom, [H] | 494.2 |
| C-C | methyl radical, [CH3] + CP(C)n1cn[c]n1 | 466.5 |
| C-H | [CH2]P(C)n1cnc(C)n1 + hydrogen atom, [H] | 418.7 |
| C-H | [CH2]c1ncn(P(C)C)n1 + hydrogen atom, [H] | 389.9 |
| N-P | CC1=N[N]C=N1 + C[P]C | 360.0 |
| C-P | C[P]n1cnc(C)n1 + methyl radical, [CH3] | 313.0 |

**CC(=O)NCC1CCC1**

| bond | radicals formed | bond dissociation enthalpy (kJ/mol) |
| --- | --- | --- |
| N-H | CC(=O)[N]CC1CCC1 + hydrogen atom, [H] | 446.9 |
| C-H | CC(=O)NCC1[CH]CC1 + hydrogen atom, [H] | 419.4 |
| C-H | CC(=O)NCC1C[CH]C1 + hydrogen atom, [H] | 418.3 |
| C-H | CC(=O)NC[C]1CCC1 + hydrogen atom, [H] | 414.1 |
| C-H | [CH2]C(=O)NCC1CCC1 + hydrogen atom, [H] | 411.8 |
| C-N | acetyl radical, C[C]=O + [NH]CC1CCC1 | 402.3 |
| C-N | CC([NH])=O + [CH2]C1CCC1 | 397.1 |
| C-H | CC(=O)N[CH]C1CCC1 + hydrogen atom, [H] | 387.2 |
| C-C | methyl radical, [CH3] + O=[C]NCC1CCC1 | 368.6 |
| C-C | [CH2]NC(C)=O + [CH]1CCC1 | 352.8 |

**C#CCCC(C#N)SC**

| bond | radicals formed | bond dissociation enthalpy (kJ/mol) |
| --- | --- | --- |
| C-H | [C]#CCCC(C#N)SC + hydrogen atom, [H] | 558.2 |
| C-C | [C]#C + [CH2]CC(C#N)SC | 525.6 |
| C-C | C#CCC[CH]SC + [C]#N | 467.9 |
| C-H | C#CC[CH]C(C#N)SC + hydrogen atom, [H] | 423.8 |
| C-H | C#CCCC(C#N)S[CH2] + hydrogen atom, [H] | 399.3 |
| C-H | C#C[CH]CC(C#N)SC + hydrogen atom, [H] | 376.9 |
| C-H | C#CCC[C](C#N)SC + hydrogen atom, [H] | 350.8 |
| C-C | C#C[CH2] + [CH2]C(C#N)SC | 332.0 |
| C-S | C#CCCC([S])C#N + methyl radical, [CH3] | 319.0 |
| C-C | C#CC[CH2] + CS[CH]C#N | 313.7 |
| C-S | C#CCC[CH]C#N + C[S] | 268.7 |